**Bonds broken and formed (computed, isolated molecules, 298.15 K, bond dissociation enthalpies in kcal/mol, from a machine-learned potential, ±0.6 kcal/mol)**

CC(=O)CC=CC(=O)CC#N + chloromethane, CCl → acetone, CC(C)=O + N#CCC(=O)C=CCCl
Broken: C-C in CC(=O)CC=CC(=O)CC#N 65.3, C-Cl in chloromethane, CCl 83.6
Formed: C-C in acetone, CC(C)=O 84.2, C-Cl in N#CCC(=O)C=CCCl 64.6
ΔH = 148.9 - 148.8 = 0.1 kcal/mol

CC(=O)CC=CC(=O)CC(C)(C)C + chlorine, ClCl → hydrogen chloride, Cl + CC(=O)CC=CC(=O)CC(C)(C)CCl
Broken: H-C in CC(=O)CC=CC(=O)CC(C)(C)C 102.0, Cl-Cl in chlorine, ClCl 57.8
Formed: H-Cl in hydrogen chloride, Cl 103.0, C-Cl in CC(=O)CC=CC(=O)CC(C)(C)CCl 85.5
ΔH = 159.8 - 188.5 = -28.7 kcal/mol